Geometry and vibrations, computed (isolated molecules, Å, at the energy minimum)

**CC(C)(C)[C@@H]1CCC[C@@H]2CCC[C@H]2C1, C14H26**

Frequencies (harmonic, cm-1): 55, 74, 103, 145, 170, 210, 231, 237, 248, 272, 300, 305, 342, 347, 355, 378, 394, 439, 456, 493, 511, 542, 559, 627, 749, 790, 813, 851, 856, 874, 888, 924, 939, 945, 949, 958, 965, 978, 996, 1017, 1034, 1037, 1049, 1066, 1088, 1098, 1116, 1136, 1146, 1154, 1195, 1216, 1231, 1249, 1255, 1262, 1266, 1282, 1305, 1309, 1317, 1327, 1331, 1342, 1347, 1354, 1369, 1386, 1389, 1393, 1401, 1402, 1405, 1407, 1430, 1482, 1487, 1489, 1491, 1494, 1494, 1496, 1499, 1507, 1512, 1515, 1520, 1525, 2985, 2993, 3005, 3012, 3015, 3018, 3023, 3024, 3026, 3032, 3035, 3038, 3048, 3050, 3060, 3064, 3086, 3087, 3089, 3092, 3098, 3102, 3104, 3110, 3115, 3116
Zero-point energy: 989 kJ/mol
Entropy at 298.15 K (vibrations below 60 cm^-1 counted as 60): 486.2 J/(mol K)
Rotational constants (GHz): 1.177, 0.434, 0.361

40
CC(C)(C)[C@@H]1CCC[C@@H]2CCC[C@H]2C1
H -0.6942 1.2940 0.3224
H 0.4986 -2.0443 -0.1264
H 1.8728 3.6491 -0.9497
H 0.3236 -3.0748 -2.1466
H 1.5271 3.9324 1.4071
C -1.5702 -1.6695 1.3148
H -1.7349 0.3320 2.0806
C -1.0215 -0.4969 2.1234
C 0.8452 3.0808 1.4118
C -1.7181 -2.4063 -2.3857
H -2.5893 -1.8791 1.6514
C 1.2897 2.0452 0.3761
H -0.9686 -0.8000 3.1717
C 0.3046 0.8442 0.3785
H 0.2085 -1.5209 -2.9517
H -0.9816 -2.5669 1.5343
H 0.0145 0.4723 -1.7224
C 2.7186 1.6040 0.6942
H -2.0653 -0.5256 -0.4380
C -0.1335 -1.4361 -0.7785
H -1.9360 -3.5550 -0.5716
H 2.7905 1.1630 1.6884
H -3.3414 -2.5393 -0.9012
H 1.0688 -0.7772 1.6155
H 0.7069 0.6818 2.4935
H 1.5320 -0.1448 -1.1133
C -1.5605 -1.4687 -0.1928
H 0.8307 2.6786 2.4239
C -0.2258 -2.1329 -2.1606
H 1.6876 2.1037 -1.7735
H 3.0858 0.8743 -0.0278
H -0.1554 3.4505 1.1804
C 0.3460 0.0399 1.6902
C -2.2546 -2.5862 -0.9702
H -1.8997 -3.2610 -3.0354
H 3.3886 2.4646 0.6635
H -2.1948 -1.5367 -2.8433
C 1.2757 2.7368 -0.9890
H 0.2586 3.0139 -1.2739
C 0.4708 -0.0388 -0.8702

**CC(C)(C)[C@@H]1CCC[C@@H]2CCCC[C@@H]2C1, C15H28**

Frequencies (harmonic, cm-1): 44, 78, 88, 150, 162, 168, 216, 235, 244, 261, 278, 298, 305, 319, 355, 377, 392, 395, 427, 444, 458, 498, 509, 514, 579, 619, 754, 773, 807, 846, 853, 862, 875, 893, 920, 934, 945, 949, 955, 959, 988, 1000, 1008, 1033, 1038, 1057, 1076, 1086, 1088, 1110, 1118, 1130, 1136, 1166, 1198, 1208, 1240, 1242, 1253, 1262, 1277, 1280, 1292, 1308, 1315, 1338, 1339, 1347, 1360, 1369, 1375, 1386, 1387, 1388, 1393, 1402, 1402, 1408, 1409, 1420, 1430, 1481, 1483, 1486, 1490, 1492, 1493, 1494, 1497, 1501, 1506, 1510, 1514, 1520, 1530, 2986, 2993, 3007, 3009, 3010, 3015, 3017, 3021, 3022, 3024, 3025, 3027, 3027, 3032, 3055, 3057, 3061, 3065, 3072, 3076, 3081, 3090, 3093, 3098, 3102, 3110, 3117, 3121
Zero-point energy: 1066 kJ/mol
Entropy at 298.15 K (vibrations below 60 cm^-1 counted as 60): 503.5 J/(mol K)
Rotational constants (GHz): 1.126, 0.352, 0.308

43
CC(C)(C)[C@@H]1CCC[C@@H]2CCCC[C@@H]2C1
H 1.5667 1.5415 1.8368
C 0.0198 1.8278 -2.0502
H 2.1466 2.0662 -0.4142
C 1.9483 0.7262 1.2142
H -1.4372 -4.2742 1.4718
C -1.4797 1.8925 -2.3538
H 2.2780 0.3869 -0.8831
H -0.9497 -0.5378 -1.6000
H -1.9155 0.9105 -2.5299
C 1.3273 -0.5754 1.7196
H 0.1990 3.8451 -2.8023
H -1.1487 -3.2357 3.7309
H 0.4039 0.1372 -3.3708
H 0.3153 -3.0802 2.7751
H 1.7136 -0.7659 2.7243
C -0.2049 -0.5048 1.7790
H 1.5893 3.3454 -1.8537
C -0.8895 -2.5042 0.3672
H 0.5578 1.7151 -4.1401
C -0.2330 -0.4015 -0.7900
H -1.6541 2.4922 -3.2482
C 0.2469 1.0590 -0.7195
C -1.4773 -3.1905 1.5924
C 1.7112 1.0802 -0.2546
C -0.8727 -0.9775 0.4787
C 0.7449 1.1614 -3.2187
H -2.0192 2.3586 -1.5271
H -2.5327 -2.9198 1.6959
H -0.3558 1.5941 0.0246
H 1.8228 1.1405 -3.0574
H -1.4364 -2.7887 -0.5353
H 1.6593 -1.4154 1.1033
H 3.0281 0.6969 1.3792
C -0.7926 -1.2424 2.9858
H -0.4601 0.5505 1.9129
H 0.6253 -1.0260 -1.0563
H 0.0730 3.7550 -1.0444
H -1.9147 -0.6363 0.5206
H 0.1379 -2.8569 0.2276
C -0.7278 -2.7571 2.8454
C 0.5056 3.2745 -1.9244
H -0.2764 -0.9147 3.8910
H -1.8424 -0.9520 3.0973

**CC(C)(C)[C@@H]1CCC[C@H]2CCCC[C@H]2C1, C15H28**

Frequencies (harmonic, cm-1): 56, 76, 119, 148, 184, 200, 225, 243, 267, 269, 292, 294, 311, 332, 341, 347, 381, 394, 429, 442, 455, 486, 505, 560, 598, 637, 707, 760, 804, 829, 845, 857, 871, 887, 921, 929, 946, 950, 959, 965, 972, 993, 1020, 1030, 1038, 1055, 1064, 1080, 1097, 1108, 1118, 1145, 1155, 1174, 1186, 1202, 1240, 1251, 1257, 1271, 1278, 1288, 1290, 1305, 1326, 1334, 1345, 1365, 1365, 1371, 1374, 1383, 1385, 1391, 1395, 1400, 1404, 1406, 1418, 1425, 1430, 1482, 1486, 1489, 1490, 1491, 1492, 1495, 1497, 1504, 1504, 1510, 1516, 1520, 1527, 2974, 2993, 2999, 3015, 3015, 3018, 3023, 3023, 3025, 3026, 3028, 3030, 3032, 3035, 3057, 3062, 3065, 3069, 3072, 3077, 3081, 3088, 3092, 3097, 3100, 3109, 3115, 3117
Zero-point energy: 1067 kJ/mol
Entropy at 298.15 K (vibrations below 60 cm^-1 counted as 60): 497.3 J/(mol K)
Rotational constants (GHz): 1.187, 0.357, 0.324

43
CC(C)(C)[C@@H]1CCC[C@H]2CCCC[C@H]2C1
H -0.6500 -0.4595 2.1946
C 3.9255 -0.1559 -0.0322
H 1.5715 1.9812 -0.1743
C -3.2062 0.1810 0.9291
H 1.8207 -1.7260 0.9416
H -0.6578 1.4374 0.8336
C 1.3632 -0.9917 1.6103
H 1.5216 -0.8352 -1.2969
H -0.5626 1.8473 -0.8592
H -2.7304 0.9843 1.4926
C -0.7597 -1.4486 0.2599
C -3.0011 1.4095 -1.2204
C 1.7948 0.2228 -1.3170
C 1.2057 0.9483 -0.1080
H 1.7838 -1.1845 2.6012
H -1.6466 -2.0718 0.3652
H 3.7684 -1.2348 0.0414
C -0.1396 -1.2547 1.6453
H -0.0602 -2.0470 -0.3292
H -4.4763 -0.8222 -1.2498
H -2.6538 2.2822 -0.6698
C -0.3240 1.0637 -0.1392
H -3.0560 -0.7520 1.4727
H 3.7343 0.1413 2.1011
H -3.0677 -1.0677 -2.2848
H -4.2784 0.3830 0.9083
C -2.6678 0.1000 -0.5001
C 1.7814 0.4231 1.2149
H -2.5540 1.4322 -2.2165
C -3.4027 -1.0166 -1.2472
C -1.1352 -0.1772 -0.5323
H 3.5791 1.6040 1.1419
H 1.3697 0.6382 -2.2343
H 3.7347 -0.1863 -2.1853
H -0.3057 -2.1712 2.2159
C 3.3152 0.3529 -1.3343
H 3.5784 1.4073 -1.4649
H -4.0821 1.5010 -1.3365
H 5.0057 -0.0003 -0.0365
C 3.3099 0.5441 1.1784
H 1.4102 1.0902 2.0020
H -0.9078 -0.3763 -1.5856
H -3.2484 -1.9954 -0.7957